**Conformers of C=C[C@@H](OC(F)(F)F)S/C=C/C1CCC1, calculated (gas phase, atoms numbered as in the SMILES, hydrogens last, from a machine-learned potential, ±0.4 kJ/mol)**

conformer,shape,relative energy (kJ/mol)
1,C1-C2-C3-O4 -3°; C2-C3-O4-C5 -137°; C3-O4-C5-F6 -179°; C2-C3-S9-C10 -55°; C3-S9-C10-C11 -136°,0.00
2,C1-C2-C3-O4 0°; C2-C3-O4-C5 -136°; C3-O4-C5-F6 63°; C2-C3-S9-C10 -52°; C3-S9-C10-C11 143°,0.88
3,C1-C2-C3-O4 -8°; C2-C3-O4-C5 -106°; C3-O4-C5-F6 56°; C2-C3-S9-C10 168°; C3-S9-C10-C11 -133°,1.46
4,C1-C2-C3-O4 124°; C2-C3-O4-C5 -107°; C3-O4-C5-F6 179°; C2-C3-S9-C10 175°; C3-S9-C10-C11 112°,3.63
5,C1-C2-C3-O4 125°; C2-C3-O4-C5 -106°; C3-O4-C5-F6 -61°; C2-C3-S9-C10 177°; C3-S9-C10-C11 126°,7.06